Calculated bond strengths (isolated molecules, 298.15 K, ±0.6 kcal/mol)

O=C1OC([N+](=O)[O-])CC1Cl:

| bond | radicals formed | bond dissociation enthalpy (kcal/mol) |
| --- | --- | --- |
| C-H | O=C1OC([N+](=O)[O-])[CH]C1Cl + [H] | 100.6 |
| C-H | O=C1O[C]([N+](=O)[O-])CC1Cl + [H] | 97.6 |
| C-H | O=C1OC([N+](=O)[O-])C[C]1Cl + [H] | 90.8 |
| C-Cl | O=C1[CH]CC([N+](=O)[O-])O1 + [Cl] | 74.7 |
| C-N | O=C1O[CH]CC1Cl + O=[N+][O-] | 58.0 |

O=C1OC([N+](=O)[O-])CC1O:

| bond | radicals formed | bond dissociation enthalpy (kcal/mol) |
| --- | --- | --- |
| O-H | [O]C1CC([N+](=O)[O-])OC1=O + [H] | 109.5 |
| C-H | O=C1OC([N+](=O)[O-])[CH]C1O + [H] | 102.1 |
| C-H | O=C1O[C]([N+](=O)[O-])CC1O + [H] | 97.6 |
| C-O | O=C1[CH]CC([N+](=O)[O-])O1 + [OH] | 89.5 |
| C-H | O=C1OC([N+](=O)[O-])C[C]1O + [H] | 85.5 |
| C-N | O=C1O[CH]CC1O + O=[N+][O-] | 58.3 |

O=C1OC([N+](=O)[O-])CC1c1ccccc1:

| bond | radicals formed | bond dissociation enthalpy (kcal/mol) |
| --- | --- | --- |
| C-H | O=C1OC([N+](=O)[O-])CC1c1cc[c]cc1 + [H] | 113.2 |
| C-H | O=C1OC([N+](=O)[O-])CC1c1c[c]ccc1 + [H] | 113.1 |
| C-H | O=C1OC([N+](=O)[O-])CC1c1[c]cccc1 + [H] | 113.1 |
| C-H | O=C1OC([N+](=O)[O-])[CH]C1c1ccccc1 + [H] | 100.1 |
| C-C | O=C1[CH]CC([N+](=O)[O-])O1 + [c]1ccccc1 | 97.7 |
| C-H | O=C1O[C]([N+](=O)[O-])CC1c1ccccc1 + [H] | 96.6 |
| C-H | O=C1OC([N+](=O)[O-])C[C]1c1ccccc1 + [H] | 82.1 |
| C-N | O=C1O[CH]CC1c1ccccc1 + O=[N+][O-] | 59.1 |

O=C1OC(c2ccccc2)CC1C(F)(F)F:

| bond | radicals formed | bond dissociation enthalpy (kcal/mol) |
| --- | --- | --- |
| C-F | O=C1OC(c2ccccc2)CC1[C](F)F + [F] | 126.6 |
| C-H | O=C1OC(c2cc[c]cc2)CC1C(F)(F)F + [H] | 113.2 |
| C-H | O=C1OC(c2c[c]ccc2)CC1C(F)(F)F + [H] | 113.0 |
| C-H | O=C1OC(c2[c]cccc2)CC1C(F)(F)F + [H] | 112.4 |
| C-C | O=C1O[CH]CC1C(F)(F)F + [c]1ccccc1 | 101.9 |
| C-H | O=C1OC(c2ccccc2)[CH]C1C(F)(F)F + [H] | 100.1 |
| C-H | O=C1OC(c2ccccc2)C[C]1C(F)(F)F + [H] | 97.5 |
| C-C | O=C1[CH]CC(c2ccccc2)O1 + F[C](F)F | 91.7 |
| C-H | O=C1O[C](c2ccccc2)CC1C(F)(F)F + [H] | 85.5 |

O=C1OC(c2ccccc2)CC1CO:

| bond | radicals formed | bond dissociation enthalpy (kcal/mol) |
| --- | --- | --- |
| C-H | O=C1OC(c2cc[c]cc2)CC1CO + [H] | 113.1 |
| C-H | O=C1OC(c2c[c]ccc2)CC1CO + [H] | 112.9 |
| C-H | O=C1OC(c2[c]cccc2)CC1CO + [H] | 112.5 |
| O-H | [O]CC1CC(c2ccccc2)OC1=O + [H] | 107.4 |
| C-C | O=C1O[CH]CC1CO + [c]1ccccc1 | 101.9 |
| C-H | O=C1OC(c2ccccc2)[CH]C1CO + [H] | 99.9 |
| C-O | [CH2]C1CC(c2ccccc2)OC1=O + [OH] | 96.8 |
| C-H | O=C1OC(c2ccccc2)CC1[CH]O + [H] | 95.4 |
| C-H | O=C1OC(c2ccccc2)C[C]1CO + [H] | 93.8 |
| C-H | O=C1O[C](c2ccccc2)CC1CO + [H] | 86.8 |
| C-C | O=C1[CH]CC(c2ccccc2)O1 + [CH2]O | 84.4 |

O=C1OC(c2ccccc2)CC1Cl:

| bond | radicals formed | bond dissociation enthalpy (kcal/mol) |
| --- | --- | --- |
| C-H | O=C1OC(c2cc[c]cc2)CC1Cl + [H] | 113.1 |
| C-H | O=C1OC(c2c[c]ccc2)CC1Cl + [H] | 113.0 |
| C-H | O=C1OC(c2[c]cccc2)CC1Cl + [H] | 112.9 |
| C-C | O=C1O[CH]CC1Cl + [c]1ccccc1 | 102.7 |
| C-H | O=C1OC(c2ccccc2)[CH]C1Cl + [H] | 99.4 |
| C-H | O=C1OC(c2ccccc2)C[C]1Cl + [H] | 91.2 |
| C-H | O=C1O[C](c2ccccc2)CC1Cl + [H] | 86.0 |
| C-Cl | O=C1[CH]CC(c2ccccc2)O1 + [Cl] | 76.3 |